# Calculated isomers (gas phase, 298.15 K, ±0.3 kcal/mol)

## C10H14N2

isomer: enthalpy above the lowest of these (kcal/mol)
C#C[C@@H]1CNC[C@@H]([C@@H](N)C#C)C1: 0.9
C#C[C@@H]1CNC[C@@H]([C@H](N)C#C)C1: 0.4
C#C[C@@H]1CNC[C@H]([C@H](N)C#C)C1: 0.3
C#C[C@@H]1CNC[C@H]([C@@H](N)C#C)C1: 0.0

## C11H15FN2OS

CS[C@@H]1C[C@@H](F)CN1C#C[C@H]1C[C@H]1C(N)=O: 1.7
CS[C@@H]1C[C@@H](F)CN1C#C[C@@H]1C[C@@H]1C(N)=O: 0.3
CS[C@@H]1C[C@@H](F)CN1C#C[C@H]1C[C@@H]1C(N)=O: 0.1
CS[C@@H]1C[C@H](F)CN1C#C[C@@H]1C[C@H]1C(N)=O: 0.0

## C8H15N5O3S2

CN(c1nnsn1)[C@@H]1C[C@H](O)CC[C@@H]1S(N)(=O)=O: 4.1
CN(c1nnsn1)[C@@H]1C[C@@H](O)CC[C@@H]1S(N)(=O)=O: 4.0
CN(c1nnsn1)[C@@H]1C[C@H](O)CC[C@H]1S(N)(=O)=O: 0.5
CN(c1nnsn1)[C@@H]1C[C@@H](O)CC[C@H]1S(N)(=O)=O: 0.0